Calculated tautomeric equilibria (gas phase, 298.15 K, from a machine-learned potential, ±0.02 eV)

tautomer A: tautomer B; ΔH (A to B) (eV); ΔG (A to B) (eV)
- C=C(O)CC(=NCOC(=C)O)OC: COC(CC(C)=O)=NCOC(C)=O; -1.680; -1.738
- COC(C=C(C)O)=NCOC(C)=O: COC(CC(C)=O)=NCOC(C)=O; -0.095; -0.123
- COC(=CC(C)=O)NCOC(C)=O: COC(CC(C)=O)=NCOC(C)=O; 0.079; 0.080
- C=C(O)CC(=NCOC(C)=O)OC: COC(CC(C)=O)=NCOC(C)=O; -0.474; -0.519